# Calculated geometry and vibrations (isolated molecules, Å, at the energy minimum)

## C(#Cn1ncc(NCc2ncsn2)n1)c1ccc2cnccc2c1, C16H11N7S

Vibrational wavenumbers, cm⁻¹: 9, 17, 21, 37, 49, 60, 94, 106, 132, 174, 176, 184, 236, 252, 312, 326, 343, 352, 388, 418, 436, 474, 502, 508, 528, 542, 553, 561, 588, 626, 626, 652, 667, 676, 705, 712, 758, 787, 798, 814, 829, 833, 842, 854, 867, 883, 907, 921, 948, 964, 979, 984, 992, 993, 1018, 1055, 1070, 1144, 1153, 1169, 1185, 1191, 1230, 1238, 1248, 1270, 1278, 1295, 1300, 1356, 1361, 1382, 1400, 1409, 1418, 1437, 1459, 1467, 1504, 1513, 1532, 1533, 1550, 1612, 1625, 1629, 1674, 2324, 3012, 3083, 3147, 3182, 3183, 3192, 3200, 3208, 3234, 3273, 3601
Zero-point energy: 6.902 eV
Entropy at 298.15 K (vibrations below 60 cm^-1 counted as 60): 608.1 J/(mol K)
Rotational constants (GHz): 0.829, 0.053, 0.050

35
C16H11N7S
C 1.27 0.44 -0.10
C 0.69 -0.62 -0.15
N 0.05 -1.80 -0.20
N 0.62 -2.91 -0.66
C -0.34 -3.82 -0.56
C -1.50 -3.20 -0.03
N -2.70 -3.78 0.28
C -3.80 -2.89 0.57
C -5.10 -3.64 0.52
N -6.23 -3.03 0.99
C -7.23 -3.86 0.81
S -6.74 -5.33 0.10
N -5.17 -4.85 0.02
N -1.24 -1.92 0.19
C 1.93 1.70 -0.05
C 1.24 2.83 0.48
C 1.86 4.05 0.54
C 3.18 4.20 0.06
C 3.86 5.45 0.09
N 5.09 5.64 -0.34
C 5.74 4.55 -0.85
C 5.19 3.30 -0.94
C 3.87 3.09 -0.47
C 3.22 1.84 -0.52
H -0.17 -4.84 -0.86
H -2.95 -4.59 -0.26
H -3.69 -2.45 1.57
H -3.86 -2.05 -0.13
H -8.25 -3.64 1.09
H 0.23 2.70 0.84
H 1.34 4.91 0.94
H 3.35 6.31 0.50
H 6.74 4.74 -1.20
H 5.76 2.48 -1.35
H 3.74 0.98 -0.93

## CS(=O)(=O)[C@@H]1C[C@@H](/C=N\O)CN[C@@H]1Oc1ccccc1, C13H18N2O4S

Vibrational wavenumbers, cm⁻¹: 20, 45, 46, 52, 61, 92, 131, 135, 161, 185, 198, 231, 235, 265, 282, 307, 324, 373, 380, 383, 417, 426, 464, 472, 511, 517, 536, 561, 619, 647, 665, 675, 687, 705, 730, 768, 781, 834, 841, 865, 888, 905, 914, 930, 933, 947, 955, 977, 980, 982, 999, 1002, 1017, 1046, 1062, 1093, 1108, 1132, 1150, 1166, 1172, 1185, 1194, 1207, 1248, 1263, 1273, 1295, 1321, 1323, 1335, 1348, 1351, 1356, 1359, 1368, 1375, 1393, 1410, 1429, 1456, 1470, 1490, 1499, 1510, 1514, 1532, 1637, 1650, 1704, 3004, 3053, 3062, 3068, 3076, 3091, 3107, 3129, 3167, 3183, 3185, 3191, 3198, 3201, 3207, 3214, 3554, 3843
Zero-point energy: 8.432 eV
Entropy at 298.15 K (vibrations below 60 cm^-1 counted as 60): 585.8 J/(mol K)
Rotational constants (GHz): 0.466, 0.214, 0.168

38
C13H18N2O4S
C 1.25 2.03 2.20
S 0.62 0.50 2.82
O -0.72 0.72 3.27
O 1.61 -0.02 3.72
C 0.53 -0.65 1.45
C 1.83 -0.77 0.66
C 1.68 -1.86 -0.42
C 1.60 -3.22 0.20
N 2.57 -3.89 0.67
O 3.78 -3.18 0.56
C 0.44 -1.58 -1.27
N -0.73 -1.49 -0.40
C -0.67 -0.41 0.55
O -0.45 0.88 -0.06
C -1.44 1.37 -0.87
C -2.77 0.94 -0.84
C -3.70 1.53 -1.69
C -3.32 2.55 -2.56
C -1.99 2.97 -2.58
C -1.06 2.39 -1.74
H 1.27 2.69 3.06
H 2.26 1.88 1.82
H 0.58 2.41 1.43
H 0.35 -1.58 1.99
H 2.66 -1.00 1.32
H 2.05 0.18 0.16
H 2.57 -1.83 -1.05
H 0.64 -3.73 0.26
H 4.41 -3.79 0.95
H 0.60 -0.66 -1.85
H 0.28 -2.40 -1.97
H -1.58 -1.43 -0.94
H -1.58 -0.39 1.14
H -3.09 0.17 -0.16
H -4.72 1.20 -1.66
H -4.05 3.00 -3.22
H -1.69 3.76 -3.25
H -0.02 2.70 -1.74

## CS(=O)(=O)[C@@H]1C[C@H](/C=N/O)CN[C@H]1Oc1ccccc1, C13H18N2O4S

Vibrational wavenumbers, cm⁻¹: 28, 32, 37, 51, 53, 94, 113, 140, 167, 186, 204, 223, 232, 244, 255, 278, 310, 337, 382, 388, 407, 418, 450, 455, 473, 478, 513, 526, 545, 596, 611, 628, 662, 701, 764, 770, 784, 823, 831, 835, 889, 903, 916, 947, 957, 976, 979, 986, 989, 998, 1017, 1046, 1052, 1088, 1101, 1109, 1130, 1147, 1158, 1162, 1171, 1173, 1194, 1197, 1230, 1267, 1273, 1299, 1305, 1324, 1328, 1341, 1354, 1357, 1365, 1371, 1390, 1400, 1410, 1450, 1456, 1462, 1486, 1492, 1495, 1505, 1532, 1641, 1650, 1702, 3024, 3031, 3033, 3050, 3063, 3066, 3103, 3105, 3120, 3165, 3185, 3192, 3200, 3201, 3212, 3230, 3500, 3844
Zero-point energy: 8.401 eV
Entropy at 298.15 K (vibrations below 60 cm^-1 counted as 60): 594.0 J/(mol K)
Rotational constants (GHz): 0.475, 0.179, 0.140

38
C13H18N2O4S
C 2.04 2.42 -1.23
S 2.42 0.72 -0.93
O 3.77 0.67 -0.44
O 2.05 -0.04 -2.09
C 1.36 0.17 0.41
C 1.90 -1.19 0.87
C 1.01 -1.81 1.94
C 1.50 -3.18 2.30
N 1.80 -3.44 3.51
O 2.21 -4.77 3.64
C -0.43 -1.87 1.43
N -0.94 -0.57 1.01
C -0.11 0.05 -0.01
O -0.57 1.36 -0.24
C -1.69 1.53 -1.02
C -1.98 2.85 -1.35
C -3.07 3.14 -2.14
C -3.89 2.11 -2.62
C -3.59 0.80 -2.28
C -2.49 0.49 -1.48
H 2.79 2.74 -1.94
H 2.13 2.97 -0.30
H 1.04 2.50 -1.65
H 1.45 0.91 1.21
H 1.95 -1.86 -0.00
H 2.92 -1.07 1.23
H 1.04 -1.20 2.84
H 1.59 -3.94 1.53
H 2.42 -4.83 4.57
H -0.49 -2.55 0.57
H -1.10 -2.26 2.20
H -0.99 0.06 1.80
H -0.16 -0.56 -0.92
H -1.34 3.64 -0.97
H -3.29 4.17 -2.39
H -4.74 2.34 -3.24
H -4.22 -0.00 -2.64
H -2.30 -0.53 -1.19

## CS(=O)(=O)[C@@H]1C[C@H](/C=N\O)CN[C@@H]1Oc1ccccc1, C13H18N2O4S

Vibrational wavenumbers, cm⁻¹: 21, 36, 45, 56, 70, 107, 112, 121, 177, 188, 200, 217, 234, 248, 280, 286, 320, 371, 407, 417, 422, 434, 436, 469, 477, 508, 525, 545, 588, 619, 629, 672, 711, 722, 755, 778, 802, 832, 851, 854, 880, 908, 917, 921, 940, 967, 975, 981, 989, 990, 1006, 1008, 1019, 1026, 1043, 1092, 1108, 1132, 1150, 1170, 1172, 1182, 1189, 1204, 1256, 1259, 1295, 1309, 1314, 1322, 1347, 1348, 1353, 1361, 1362, 1379, 1383, 1390, 1408, 1433, 1455, 1471, 1487, 1502, 1504, 1517, 1529, 1637, 1645, 1706, 3041, 3053, 3061, 3067, 3070, 3102, 3104, 3138, 3169, 3173, 3181, 3186, 3194, 3195, 3201, 3211, 3542, 3841
Zero-point energy: 8.432 eV
Entropy at 298.15 K (vibrations below 60 cm^-1 counted as 60): 586.0 J/(mol K)
Rotational constants (GHz): 0.381, 0.263, 0.181

38
C13H18N2O4S
C -0.39 -3.13 0.22
S -1.59 -2.25 1.16
O -2.86 -2.91 0.97
O -1.08 -2.07 2.49
C -1.76 -0.62 0.43
C -1.91 -0.65 -1.09
C -2.14 0.78 -1.58
C -2.33 0.86 -3.07
N -1.54 0.53 -4.01
O -0.31 0.03 -3.53
C -1.01 1.70 -1.09
N -0.96 1.63 0.37
C -0.66 0.33 0.87
O 0.58 -0.22 0.38
C 1.70 0.30 1.00
C 2.56 1.10 0.26
C 3.71 1.59 0.85
C 4.00 1.29 2.18
C 3.13 0.49 2.91
C 1.97 -0.02 2.32
H -0.76 -3.27 -0.79
H -0.30 -4.09 0.72
H 0.55 -2.58 0.24
H -2.69 -0.28 0.89
H -2.75 -1.29 -1.36
H -1.00 -1.04 -1.54
H -3.06 1.15 -1.12
H -3.27 1.24 -3.45
H 0.15 -0.17 -4.34
H -1.23 2.73 -1.37
H -0.08 1.40 -1.57
H -0.30 2.31 0.74
H -0.62 0.38 1.96
H 2.32 1.31 -0.78
H 4.39 2.21 0.28
H 4.90 1.68 2.64
H 3.35 0.25 3.94
H 1.30 -0.66 2.87

## OC[C@@H]1CCC[C@@H]1c1ccccc1, C12H16O

Vibrational wavenumbers, cm⁻¹: 31, 49, 79, 163, 188, 226, 264, 281, 307, 341, 374, 412, 438, 514, 569, 618, 631, 641, 714, 756, 799, 847, 861, 867, 904, 929, 930, 965, 990, 992, 1007, 1020, 1027, 1031, 1053, 1074, 1086, 1104, 1143, 1173, 1183, 1197, 1203, 1217, 1244, 1254, 1294, 1305, 1325, 1331, 1338, 1346, 1352, 1363, 1395, 1401, 1428, 1486, 1492, 1496, 1506, 1515, 1533, 1628, 1651, 2992, 3022, 3027, 3039, 3045, 3064, 3084, 3100, 3101, 3109, 3171, 3183, 3192, 3200, 3210, 3820
Zero-point energy: 6.958 eV
Entropy at 298.15 K (vibrations below 60 cm^-1 counted as 60): 443.7 J/(mol K)
Rotational constants (GHz): 1.471, 0.566, 0.496

29
C12H16O
O -1.86 -1.66 -0.48
C -1.72 -0.87 0.69
C -0.33 -0.93 1.31
C -0.38 -0.36 2.75
C 0.75 0.66 2.86
C 0.85 1.21 1.44
C 0.76 -0.06 0.59
C 0.57 0.12 -0.89
C 1.14 -0.80 -1.78
C 0.94 -0.70 -3.15
C 0.16 0.34 -3.66
C -0.41 1.26 -2.80
C -0.20 1.16 -1.42
H -1.31 -1.28 -1.16
H -2.01 0.17 0.51
H -2.43 -1.28 1.41
H -0.02 -1.97 1.31
H -1.34 0.15 2.90
H -0.32 -1.15 3.51
H 0.57 1.43 3.61
H 1.69 0.17 3.12
H 1.75 1.78 1.24
H -0.01 1.86 1.25
H 1.71 -0.59 0.72
H 1.74 -1.61 -1.38
H 1.38 -1.42 -3.81
H -0.00 0.42 -4.73
H -1.01 2.07 -3.19
H -0.65 1.89 -0.77

## OC[C@@H]1CCC[C@H]1c1ccccc1, C12H16O

Vibrational wavenumbers, cm⁻¹: 36, 42, 74, 93, 146, 193, 221, 288, 307, 347, 383, 412, 430, 525, 551, 627, 636, 642, 713, 764, 769, 815, 860, 886, 905, 925, 934, 972, 989, 996, 1006, 1018, 1027, 1051, 1071, 1090, 1100, 1110, 1141, 1172, 1180, 1197, 1201, 1225, 1255, 1260, 1286, 1303, 1305, 1328, 1340, 1347, 1350, 1363, 1389, 1407, 1436, 1488, 1494, 1499, 1512, 1522, 1533, 1630, 1652, 2980, 2996, 3028, 3038, 3047, 3064, 3083, 3091, 3101, 3116, 3167, 3175, 3188, 3196, 3209, 3811
Zero-point energy: 6.947 eV
Entropy at 298.15 K (vibrations below 60 cm^-1 counted as 60): 453.6 J/(mol K)
Rotational constants (GHz): 1.364, 0.562, 0.472

29
C12H16O
O 1.98 1.72 0.55
C 1.98 0.50 1.26
C 0.61 -0.13 1.41
C 0.60 -1.31 2.39
C -0.55 -2.24 1.94
C -1.11 -1.61 0.65
C 0.04 -0.75 0.12
C -0.34 0.22 -0.96
C 0.29 0.18 -2.21
C -0.04 1.09 -3.21
C -1.01 2.06 -2.98
C -1.65 2.11 -1.74
C -1.31 1.20 -0.75
H 1.56 1.57 -0.31
H 2.38 0.74 2.25
H 2.66 -0.23 0.80
H -0.09 0.64 1.75
H 0.49 -0.98 3.42
H 1.56 -1.84 2.32
H -1.32 -2.34 2.70
H -0.17 -3.24 1.74
H -1.46 -2.34 -0.07
H -1.96 -0.96 0.89
H 0.81 -1.42 -0.28
H 1.05 -0.57 -2.39
H 0.47 1.05 -4.16
H -1.27 2.77 -3.75
H -2.40 2.86 -1.55
H -1.81 1.25 0.21